**Effects of one substituent, calculated (isolated molecules, 298.15 K, from a machine-learned potential, ±0.02 eV)**

Bond dissociation enthalpy:

| substituent | molecule | product | bond dissociation enthalpy (eV) |
| --- | --- | --- | --- |
| H | N#CCCc1ccccc1 | [CH2]CC#N + [c]1ccccc1 | 4.501 |
| chloro | N#CCCc1cccc(Cl)c1 | [CH2]CC#N + Clc1c[c]ccc1 | 4.506 |
| allyl | C=CCc1cccc(CCC#N)c1 | C=CCc1c[c]ccc1 + [CH2]CC#N | 4.511 |
| ethynyl | C#Cc1cccc(CCC#N)c1 | C#Cc1c[c]ccc1 + [CH2]CC#N | 4.512 |
| vinyl | C=Cc1cccc(CCC#N)c1 | C=Cc1c[c]ccc1 + [CH2]CC#N | 4.516 |
| formyl | N#CCCc1cccc(C=O)c1 | [CH2]CC#N + O=Cc1c[c]ccc1 | 4.519 |
| acetoxy | CC(=O)Oc1cccc(CCC#N)c1 | CC(=O)Oc1c[c]ccc1 + [CH2]CC#N | 4.525 |
| carboxy | N#CCCc1cccc(C(=O)O)c1 | [CH2]CC#N + O=C(O)c1c[c]ccc1 | 4.525 |
| acetyl | CC(=O)c1cccc(CCC#N)c1 | CC(=O)c1c[c]ccc1 + [CH2]CC#N | 4.525 |
| nitro | N#CCCc1cccc([N+](=O)[O-])c1 | [CH2]CC#N + O=[N+]([O-])c1c[c]ccc1 | 4.532 |
| phenyl | N#CCCc1cccc(-c2ccccc2)c1 | [CH2]CC#N + [c]1cccc(-c2ccccc2)c1 | 4.537 |

Loss of hydrogen from the alcohol:

| substituent | molecule | product | reaction enthalpy (eV) |
| --- | --- | --- | --- |
| amino | CC(=O)COC(=O)C(N)O | CC(=O)COC(=O)C(N)=O + [H][H] | 0.209 |
| dimethylamino | CC(=O)COC(=O)C(O)N(C)C | CC(=O)COC(=O)C(=O)N(C)C + [H][H] | 0.231 |
| hydroxy | CC(=O)COC(=O)C(O)O | CC(=O)COC(=O)C(=O)O + [H][H] | 0.348 |
| methoxy | COC(O)C(=O)OCC(C)=O | COC(=O)C(=O)OCC(C)=O + [H][H] | 0.402 |
| acetamido | CC(=O)COC(=O)C(O)NC(C)=O | CC(=O)COC(=O)C(=O)NC(C)=O + [H][H] | 0.524 |
| methylthio | CSC(O)C(=O)OCC(C)=O | CSC(=O)C(=O)OCC(C)=O + [H][H] | 0.608 |
| mercapto | CC(=O)COC(=O)C(O)S | CC(=O)COC(=O)C(=O)S + [H][H] | 0.710 |
| fluoro | CC(=O)COC(=O)C(O)F | CC(=O)COC(=O)C(=O)F + [H][H] | 0.725 |
| acetoxy | CC(=O)COC(=O)C(O)OC(C)=O | CC(=O)COC(=O)C(=O)OC(C)=O + [H][H] | 0.811 |
| cyclopropyl | CC(=O)COC(=O)C(O)C1CC1 | CC(=O)COC(=O)C(=O)C1CC1 + [H][H] | 0.839 |
| phenyl | CC(=O)COC(=O)C(O)c1ccccc1 | CC(=O)COC(=O)C(=O)c1ccccc1 + [H][H] | 0.865 |
| vinyl | C=CC(O)C(=O)OCC(C)=O | C=CC(=O)C(=O)OCC(C)=O + [H][H] | 0.868 |
| chloro | CC(=O)COC(=O)C(O)Cl | CC(=O)COC(=O)C(=O)Cl + [H][H] | 0.878 |
| tert-butyl | CC(=O)COC(=O)C(O)C(C)(C)C | CC(=O)COC(=O)C(=O)C(C)(C)C + [H][H] | 0.928 |
| bromo | CC(=O)COC(=O)C(O)Br | CC(=O)COC(=O)C(=O)Br + [H][H] | 0.929 |
| ethyl | CCC(O)C(=O)OCC(C)=O | CCC(=O)C(=O)OCC(C)=O + [H][H] | 0.935 |
| methyl | CC(=O)COC(=O)C(C)O | CC(=O)COC(=O)C(C)=O + [H][H] | 0.941 |
| isopropyl | CC(=O)COC(=O)C(O)C(C)C | CC(=O)COC(=O)C(=O)C(C)C + [H][H] | 0.960 |
| ethynyl | C#CC(O)C(=O)OCC(C)=O | C#CC(=O)C(=O)OCC(C)=O + [H][H] | 0.991 |
| benzyl | CC(=O)COC(=O)C(O)Cc1ccccc1 | CC(=O)COC(=O)C(=O)Cc1ccccc1 + [H][H] | 1.003 |
| aminomethyl | CC(=O)COC(=O)C(O)CN | CC(=O)COC(=O)C(=O)CN + [H][H] | 1.058 |
| H | CC(=O)COC(=O)CO | CC(=O)COC(=O)C=O + [H][H] | 1.140 |
| cyano | CC(=O)COC(=O)C(O)C#N | CC(=O)COC(=O)C(=O)C#N + [H][H] | 1.187 |
| carbamoyl | CC(=O)COC(=O)C(O)C(N)=O | CC(=O)COC(=O)C(=O)C(N)=O + [H][H] | 1.229 |
| acetyl | CC(=O)COC(=O)C(O)C(C)=O | CC(=O)COC(=O)C(=O)C(C)=O + [H][H] | 1.248 |
| formyl | CC(=O)COC(=O)C(O)C=O | CC(=O)COC(=O)C(=O)C=O + [H][H] | 1.264 |
| carboxy | CC(=O)COC(=O)C(O)C(=O)O | CC(=O)COC(=O)C(=O)C(=O)O + [H][H] | 1.267 |
| nitro | CC(=O)COC(=O)C(O)[N+](=O)[O-] | CC(=O)COC(=O)C(=O)[N+](=O)[O-] + [H][H] | 1.291 |
| methoxycarbonyl | COC(=O)C(O)C(=O)OCC(C)=O | COC(=O)C(=O)C(=O)OCC(C)=O + [H][H] | 1.292 |
| trifluoromethyl | CC(=O)COC(=O)C(O)C(F)(F)F | CC(=O)COC(=O)C(=O)C(F)(F)F + [H][H] | 1.345 |
| methylsulfonyl | CC(=O)COC(=O)C(O)S(C)(=O)=O | CC(=O)COC(=O)C(=O)S(C)(=O)=O + [H][H] | 1.373 |

Proton affinity:

| substituent | molecule | product | proton affinity (eV) |
| --- | --- | --- | --- |
| methylthio | COC(O)(CCC(=O)O)SC | C[OH+]C(O)(CCC(=O)O)SC | 9.077 |
| H | COC(O)CCC(=O)O | C[OH+]C(O)CCC(=O)O | 9.196 |
| 4-fluorophenyl | COC(O)(CCC(=O)O)c1ccc(F)cc1 | C[OH+]C(O)(CCC(=O)O)c1ccc(F)cc1 | 9.264 |
| silyl | COC(O)([SiH3])CCC(=O)O | C[OH+]C(O)([SiH3])CCC(=O)O | 9.277 |
| ethynyl | C#CC(O)(CCC(=O)O)OC | C#CC(O)(CCC(=O)O)[OH+]C | 9.313 |
| 4-methoxyphenyl | COc1ccc(C(O)(CCC(=O)O)OC)cc1 | COc1ccc(C(O)(CCC(=O)O)[OH+]C)cc1 | 9.537 |